Computed reaction energies (isolated molecules, 298.15 K, from a machine-learned potential, ±2 kJ/mol):

reaction	heat of reaction (kJ/mol)	ΔG (kJ/mol)
Cc1ccc(N)nc1 + chlorine, ClCl -> Cc1ccc(N)nc1Cl + hydrogen chloride, Cl	-133.2	-129.2
CC(CS)C(N)=O + methane, C -> ethane, CC + NC(=O)CCS	16.7	12.3
CC(=O)CC(C)(C)[N+](=O)[O-] + chlorine, ClCl -> CC(=O)C(Cl)C(C)(C)[N+](=O)[O-] + hydrogen chloride, Cl	-107.0	-104.0
glyoxal, O=CC=O + methane, C -> formaldehyde, C=O + acetaldehyde, CC=O	12.8	5.9